Calculated conformers (gas phase, atoms numbered as in the SMILES, hydrogens last, ±0.004 eV)

CCC(=O)c1cccc(OC)n1:

conformer,shape,energy above the lowest (eV)
1,C1-C2-C3-O4 0°; C2-C3-C5-C6 -179°; C8-C9-O10-C11 180°,0.000
2,C1-C2-C3-O4 -98°; C2-C3-C5-C6 -175°; C8-C9-O10-C11 -180°,0.036
3,C1-C2-C3-O4 0°; C2-C3-C5-C6 0°; C8-C9-O10-C11 -180°,0.181

CCC(=O)c1cnncc1NS(=O)(=O)c1cccc(C(C)C)c1:

conformer,shape,energy above the lowest (eV)
1,C1-C2-C3-O4 -1°; C2-C3-C5-C6 -1°; C9-C10-N11-S12 36°; C10-N11-S12-O13 -59°; N11-S12-C15-C16 80°; hydrogen bond N11-H···O4 1.84 Å,0.000
2,C1-C2-C3-O4 -105°; C2-C3-C5-C6 17°; C9-C10-N11-S12 -58°; C10-N11-S12-O13 -171°; N11-S12-C15-C16 -89°; hydrogen bond N11-H···O4 1.88 Å,0.008
3,C1-C2-C3-O4 0°; C2-C3-C5-C6 1°; C9-C10-N11-S12 -31°; C10-N11-S12-O13 -172°; N11-S12-C15-C16 104°; hydrogen bond N11-H···O4 1.83 Å,0.031
4,C1-C2-C3-O4 100°; C2-C3-C5-C6 -5°; C9-C10-N11-S12 -33°; C10-N11-S12-O13 -172°; N11-S12-C15-C16 -83°; hydrogen bond N11-H···O4 1.83 Å,0.040
5,C1-C2-C3-O4 -1°; C2-C3-C5-C6 1°; C9-C10-N11-S12 18°; C10-N11-S12-O13 67°; N11-S12-C15-C16 -93°; hydrogen bond N11-H···O4 1.82 Å,0.184

CCC(=O)c1cnnn1/C=N\OC(C)C:

conformer,shape,energy above the lowest (eV)
1,C1-C2-C3-O4 1°; C2-C3-C5-C6 36°; N8-N9-C10-N11 -132°; C10-N11-O12-C13 -175°; N11-O12-C13-C14 69°,0.000
2,C1-C2-C3-O4 -6°; C2-C3-C5-C6 -37°; N8-N9-C10-N11 131°; C10-N11-O12-C13 -178°; N11-O12-C13-C14 72°,0.014
3,C1-C2-C3-O4 -3°; C2-C3-C5-C6 -40°; N8-N9-C10-N11 133°; C10-N11-O12-C13 175°; N11-O12-C13-C14 -64°,0.046